# Proton affinity by substituent (computed, isolated molecules, 298.15 K, ±1.8 kJ/mol)

substituent	molecule	product	proton affinity (kJ/mol)
silyl	C=CC(=O)OC[SiH3]	C=CC(=[OH+])OC[SiH3]	833
chloro	C=CC(=O)OCCl	C=CC(=[OH+])OCCl	802
methoxymethyl	C=CC(=O)OCCOC	C=CC(=[OH+])OCCOC	894
trifluoromethyl	C=CC(=O)OCC(F)(F)F	C=CC(=[OH+])OCC(F)(F)F	793
propargyl	C#CCCOC(=O)C=C	C#CCCOC(=[OH+])C=C	848
propynyl	C=CC(=O)OCC#CC	C=CC(=[OH+])OCC#CC	850
amino	C=CC(=O)OCN	C=CC(=[OH+])OCN	862
isopropyl	C=CC(=O)OCC(C)C	C=CC(=[OH+])OCC(C)C	844
nitro	C=CC(=O)OC[N+](=O)[O-]	C=CC(=[OH+])OC[N+](=O)[O-]	786
H	C=CC(=O)OC	C=CC(=[OH+])OC	827
4-chlorophenyl	C=CC(=O)OCc1ccc(Cl)cc1	C=CC(=[OH+])OCc1ccc(Cl)cc1	843
4-methylphenyl	C=CC(=O)OCc1ccc(C)cc1	C=CC(=[OH+])OCc1ccc(C)cc1	864